Bond dissociation enthalpies (calculated, gas phase, 298.15 K, some bonds left out, machine-learned potential, ±1.8 kJ/mol):

aminomethylacetylene, C#CCN

| bond | radicals formed | bond dissociation enthalpy (kJ/mol) |
| --- | --- | --- |
| C-N | C#C[CH2] + amino radical, [NH2] | 309 |
| C-H | C#C[CH]N + hydrogen atom, [H] | 342 |
| N-H | C#CC[NH] + hydrogen atom, [H] | 424 |
| C-C | [C]#C + [CH2]N | 489 |
| C-H | [C]#CCN + hydrogen atom, [H] | 556 |

CC#CC(C)=NC

| bond | radicals formed | bond dissociation enthalpy (kJ/mol) |
| --- | --- | --- |
| C-N | CC#CC(C)=[N] + methyl radical, [CH3] | 305 |
| C-H | [CH2]N=C(C)C#CC + hydrogen atom, [H] | 340 |
| C-C | CC#C[C]=NC + methyl radical, [CH3] | 349 |
| C-H | [CH2]C(C#CC)=NC + hydrogen atom, [H] | 370 |
| C-C | [C]#CC + C[C]=NC | 500 |

BrCC=CCBr

| bond | radicals formed | bond dissociation enthalpy (kJ/mol) |
| --- | --- | --- |
| C-Br | bromine atom, [Br] + [CH2]C=CCBr | 231 |
| C-H | Br[CH]C=CCBr + hydrogen atom, [H] | 358 |
| C-C | [CH2]Br + [CH]=CCBr | 425 |
| C-H | BrC[C]=CCBr + hydrogen atom, [H] | 456 |